Computed isomers (isolated molecules, 298.15 K)

**C8H5N5OS2 (±0.7 kcal/mol)**

isomer: enthalpy above the lowest of these (kcal/mol)
C#C[C@H](C(=O)c1nnsn1)c1cc(S)[nH]n1: 23.0
Cc1nc(C#CCC(=O)c2nnns2)ns1: 15.1
c1snnc1OCc1cc2sncc2nn1: 1.0
c1nc2nnsc2cc1COc1cnns1: 0.0

**C10H18N2O5S (±0.3 kcal/mol)**

CS(=O)(=O)[C@H]1N[C@H](O)C[C@H]2COCN[C@H]2[C@H]1C=O: 4.7
CS(=O)(=O)[C@H]1N[C@H](O)C[C@H]2COCN[C@H]2[C@@H]1C=O: 2.8
CS(=O)(=O)[C@H]1N[C@@H](O)C[C@H]2COCN[C@H]2[C@H]1C=O: 2.7
CS(=O)(=O)[C@H]1N[C@@H](O)C[C@H]2COCN[C@H]2[C@@H]1C=O: 0.0

**C12H18O2 (±0.6 kcal/mol)**

C=C[C@H](OC/C=C/C1CCC1)C(C)=O: 46.2
O=C(/C=C/[C@H](O)C1CCC1)C1CCC1: 39.9
CC(C)(C)/C=C/C=C/C=C/CC(=O)O: 0.0

**C5H13N3O (±0.19 kcal/mol)**

CN[C@H]1CNCO[C@@H]1N: 0.1
CN[C@H]1CNCO[C@H]1N: 0.0